# Vibrations, calculated (gas phase, harmonic)

## C=Cc1cc(C(=O)OC)cc(C2CC2)c1, C13H14O2

Harmonic vibrations (cm^-1): 24, 39, 58, 90, 102, 143, 148, 161, 196, 227, 234, 316, 344, 348, 359, 461, 472, 483, 558, 575, 599, 678, 731, 764, 786, 793, 831, 861, 894, 911, 918, 927, 939, 942, 970, 1014, 1016, 1030, 1053, 1070, 1078, 1095, 1132, 1144, 1186, 1192, 1207, 1219, 1228, 1260, 1291, 1320, 1338, 1348, 1418, 1452, 1476, 1478, 1485, 1495, 1496, 1508, 1520, 1644, 1648, 1683, 1777, 3067, 3146, 3149, 3149, 3152, 3160, 3163, 3172, 3180, 3196, 3224, 3233, 3246, 3247
Zero-point energy: 6.489 eV
Entropy at 298.15 K (vibrations below 60 cm^-1 counted as 60): 506.0 J/(mol K)
Rotational constants (GHz): 0.652, 0.461, 0.277

## CC(=O)C[C@H](CN)c1ccc(Cl)cc1, C11H14ClNO

Harmonic vibrations (cm^-1): 33, 48, 51, 70, 101, 112, 141, 200, 204, 235, 271, 285, 331, 341, 416, 421, 438, 470, 532, 570, 613, 647, 693, 739, 792, 822, 836, 843, 864, 894, 917, 957, 966, 983, 989, 1035, 1042, 1100, 1118, 1122, 1137, 1179, 1191, 1200, 1216, 1236, 1291, 1318, 1330, 1342, 1362, 1394, 1411, 1417, 1444, 1454, 1475, 1487, 1518, 1532, 1618, 1644, 1658, 1772, 2998, 3030, 3044, 3062, 3081, 3099, 3115, 3162, 3175, 3193, 3210, 3211, 3507, 3594
Zero-point energy: 6.283 eV
Entropy at 298.15 K (vibrations below 60 cm^-1 counted as 60): 508.2 J/(mol K)
Rotational constants (GHz): 1.486, 0.246, 0.242

## C#CCCN(C=O)CP(C)C, C8H14NOP

Harmonic vibrations (cm^-1): 27, 48, 63, 87, 129, 165, 179, 194, 202, 228, 248, 283, 318, 338, 362, 390, 456, 556, 646, 650, 660, 679, 710, 736, 796, 833, 839, 875, 904, 958, 962, 972, 1020, 1022, 1058, 1185, 1217, 1266, 1299, 1318, 1325, 1337, 1369, 1403, 1432, 1448, 1459, 1462, 1467, 1476, 1479, 1483, 1493, 1740, 2176, 3002, 3025, 3026, 3033, 3045, 3051, 3093, 3097, 3107, 3113, 3124, 3126, 3130, 3459
Zero-point energy: 5.632 eV
Entropy at 298.15 K (vibrations below 60 cm^-1 counted as 60): 486.1 J/(mol K)
Rotational constants (GHz): 1.195, 0.699, 0.631